Molecules in contact, calculated (gas phase, best geometry found, against the relaxed molecules far apart, machine-learned potential, ±0.4 kJ/mol)

| pair | interaction energy (kJ/mol) | closest contact |
| --- | --- | --- |
| CC(=C=O)CCl with Fc1ccccc1 | -18 | H···C 2.91 Å |
| CP with CC(C)C | -8 | H···H 2.44 Å |

23
CC(=C=O)CCl and Fc1ccccc1, interaction energy -18 kJ/mol
C -0.836 1.412 0.813
C -1.825 0.990 -0.240
C -1.508 1.006 -1.517
O -1.237 1.032 -2.648
C -3.149 0.442 0.147
Cl -3.007 -1.211 0.881
H -0.700 0.602 1.530
H 0.135 1.640 0.381
H -1.196 2.291 1.349
H -3.617 1.049 0.917
H -3.825 0.338 -0.695
F 2.083 -1.234 2.547
C 1.910 -1.022 1.231
C 2.779 -0.166 0.578
C 2.588 0.056 -0.782
C 1.546 -0.570 -1.459
C 0.688 -1.424 -0.773
C 0.864 -1.657 0.587
H 3.579 0.306 1.128
H 3.256 0.720 -1.311
H 1.399 -0.390 -2.514
H -0.129 -1.906 -1.291
H 0.202 -2.304 1.143

21
CP and CC(C)C, interaction energy -8 kJ/mol
C 1.407 -2.249 -1.431
P 2.822 -1.454 -0.548
H 1.301 -3.270 -1.067
H 0.464 -1.725 -1.303
H 1.646 -2.299 -2.492
H 2.568 -0.120 -0.940
H 2.195 -1.286 0.708
C -1.114 0.655 -0.906
C -0.666 0.540 0.545
C -1.867 0.444 1.476
C 0.221 1.718 0.927
H -1.705 1.562 -1.048
H -1.732 -0.194 -1.199
H -0.260 0.705 -1.582
H -0.077 -0.376 0.651
H -2.481 1.344 1.397
H -1.555 0.343 2.515
H -2.495 -0.411 1.225
H 1.093 1.784 0.276
H -0.335 2.654 0.839
H 0.572 1.633 1.956